**Calculated interaction energies (isolated molecules, molecules kept rigid in the shapes that they have in contact, zero with the same shapes far apart, from a machine-learned potential, ±0.4 kJ/mol)**

acetamide, CC(N)=O and 2-pyridone, O=c1cccc[nH]1, O···H

{"distance_angstrom": 1.36, "energy_kj_per_mol": -27.6}
{"distance_angstrom": 1.56, "energy_kj_per_mol": -73.4}
{"distance_angstrom": 1.76, "energy_kj_per_mol": -83.1}
{"distance_angstrom": 1.96, "energy_kj_per_mol": -77.9}
{"distance_angstrom": 2.16, "energy_kj_per_mol": -67.8}
{"distance_angstrom": 2.46, "energy_kj_per_mol": -51.8}
{"distance_angstrom": 2.76, "energy_kj_per_mol": -38.7}
{"distance_angstrom": 3.26, "energy_kj_per_mol": -24.1}
{"distance_angstrom": 3.76, "energy_kj_per_mol": -15.7}
{"distance_angstrom": 4.76, "energy_kj_per_mol": -7.6}
{"distance_angstrom": 5.76, "energy_kj_per_mol": -4.2}
{"distance_angstrom": 7.76, "energy_kj_per_mol": -1.8}

CC[C@@H](Cl)CCl and acetaldehyde, CC=O, Cl···C

{"distance_angstrom": 2.92, "energy_kj_per_mol": -8.2}
{"distance_angstrom": 3.12, "energy_kj_per_mol": -16.5}
{"distance_angstrom": 3.32, "energy_kj_per_mol": -18.4}
{"distance_angstrom": 3.52, "energy_kj_per_mol": -17.3}
{"distance_angstrom": 3.72, "energy_kj_per_mol": -15.1}
{"distance_angstrom": 4.02, "energy_kj_per_mol": -11.5}
{"distance_angstrom": 4.32, "energy_kj_per_mol": -8.5}
{"distance_angstrom": 4.82, "energy_kj_per_mol": -5.0}
{"distance_angstrom": 5.32, "energy_kj_per_mol": -3.0}
{"distance_angstrom": 6.32, "energy_kj_per_mol": -1.2}
{"distance_angstrom": 7.32, "energy_kj_per_mol": -0.5}
{"distance_angstrom": 9.32, "energy_kj_per_mol": -0.1}

NC(=S)NC=O and dimethyl ether, COC, H···O

{"distance_angstrom": 1.41, "energy_kj_per_mol": -13.9}
{"distance_angstrom": 1.61, "energy_kj_per_mol": -38.2}
{"distance_angstrom": 1.81, "energy_kj_per_mol": -43.4}
{"distance_angstrom": 2.01, "energy_kj_per_mol": -40.7}
{"distance_angstrom": 2.21, "energy_kj_per_mol": -35.2}
{"distance_angstrom": 2.51, "energy_kj_per_mol": -26.6}
{"distance_angstrom": 2.81, "energy_kj_per_mol": -19.6}
{"distance_angstrom": 3.31, "energy_kj_per_mol": -11.8}
{"distance_angstrom": 3.81, "energy_kj_per_mol": -7.4}
{"distance_angstrom": 4.81, "energy_kj_per_mol": -3.4}
{"distance_angstrom": 5.81, "energy_kj_per_mol": -1.8}
{"distance_angstrom": 7.81, "energy_kj_per_mol": -0.7}

C=C[C@@H](O)CN and acetamide, CC(N)=O, O···H

{"distance_angstrom": 1.53, "energy_kj_per_mol": -20.2}
{"distance_angstrom": 1.73, "energy_kj_per_mol": -46.4}
{"distance_angstrom": 1.93, "energy_kj_per_mol": -52.1}
{"distance_angstrom": 2.13, "energy_kj_per_mol": -49.0}
{"distance_angstrom": 2.33, "energy_kj_per_mol": -42.9}
{"distance_angstrom": 2.63, "energy_kj_per_mol": -33.1}
{"distance_angstrom": 2.93, "energy_kj_per_mol": -25.0}
{"distance_angstrom": 3.43, "energy_kj_per_mol": -15.7}
{"distance_angstrom": 3.93, "energy_kj_per_mol": -10.3}
{"distance_angstrom": 4.93, "energy_kj_per_mol": -4.9}
{"distance_angstrom": 5.93, "energy_kj_per_mol": -2.7}
{"distance_angstrom": 7.93, "energy_kj_per_mol": -1.1}